## Conformers (calculated, isolated molecules, atoms numbered as in the SMILES, hydrogens last, ±0.4 kJ/mol)

### CN(C)[C@@H]1CC[C@H](CC(=O)O)C1=O

conformer: shape, relative energy (kJ/mol)
1: C1-N2-C4-C5 -174°; C6-C7-C8-C9 72°; C7-C8-C9-O10 9°; C8-C9-O11-H28 -179°, 0.0
2: C1-N2-C4-C5 -171°; C6-C7-C8-C9 -42°; C7-C8-C9-O10 147°; C8-C9-O11-H28 11°; hydrogen bond O11-H···N2 1.79 Å, 3.7
3: C1-N2-C4-C5 73°; C6-C7-C8-C9 72°; C7-C8-C9-O10 7°; C8-C9-O11-H28 -179°, 4.5
4: C1-N2-C4-C5 -68°; C6-C7-C8-C9 -59°; C7-C8-C9-O10 -6°; C8-C9-O11-H28 178°, 4.8
5: C1-N2-C4-C5 67°; C6-C7-C8-C9 -61°; C7-C8-C9-O10 3°; C8-C9-O11-H28 179°, 5.7

### CCOc1nnnc2c1C[C@@H]2C(=O)[C@@H]1CCCCO1

1: C1-C2-O3-C4 -179°; C2-O3-C4-N5 1°; C10-C11-C12-O13 97°; C11-C12-C14-C15 171°; C12 on C14 equatorial, 0.0
2: C1-C2-O3-C4 -81°; C2-O3-C4-N5 -1°; C10-C11-C12-O13 98°; C11-C12-C14-C15 171°; C12 on C14 equatorial, 0.9
3: C1-C2-O3-C4 -179°; C2-O3-C4-N5 0°; C10-C11-C12-O13 -89°; C11-C12-C14-C15 105°; C12 on C14 equatorial, 4.8
4: C1-C2-O3-C4 179°; C2-O3-C4-N5 -179°; C10-C11-C12-O13 1°; C11-C12-C14-C15 102°; C12 on C14 equatorial, 5.8
5: C1-C2-O3-C4 -180°; C2-O3-C4-N5 0°; C10-C11-C12-O13 27°; C11-C12-C14-C15 -53°; C12 on C14 equatorial, 6.7

### CCOc1nnnc2c1C[C@@H]2C(=O)[C@H]1CCCCO1

1: C1-C2-O3-C4 179°; C2-O3-C4-N5 -1°; C10-C11-C12-O13 12°; C11-C12-C14-C15 -160°; C12 on C14 equatorial, 0.0
2: C1-C2-O3-C4 180°; C2-O3-C4-N5 1°; C10-C11-C12-O13 18°; C11-C12-C14-C15 106°; C12 on C14 equatorial, 13.2
3: C1-C2-O3-C4 -81°; C2-O3-C4-N5 -2°; C10-C11-C12-O13 -19°; C11-C12-C14-C15 61°; C12 on C14 equatorial, 15.9
4: C1-C2-O3-C4 80°; C2-O3-C4-N5 0°; C10-C11-C12-O13 -19°; C11-C12-C14-C15 63°; C12 on C14 equatorial, 16.1
5: C1-C2-O3-C4 -179°; C2-O3-C4-N5 -1°; C10-C11-C12-O13 2°; C11-C12-C14-C15 171°, 26.1